Tautomers (computed, gas phase, 298.15 K, machine-learned potential, ±0.2 kcal/mol)

| tautomer A | tautomer B | ΔH (A to B) (kcal/mol) | ΔG (A to B) (kcal/mol) | B at equilibrium (%) |
| --- | --- | --- | --- | --- |
| CSC=CN | CSCC=N | 0.6 | 0.5 | 30 |